Reaction enthalpies from bond strengths (calculated, isolated molecules, 298.15 K, bond dissociation enthalpies in kJ/mol, machine-learned potential, ±2 kJ/mol)

CCOc1cccc(SC)c1 + chlorine (ClCl) → CCOc1ccc(Cl)c(SC)c1 + hydrogen chloride (Cl): ΔH -114 kJ/mol
  broken: C-H in CCOc1cccc(SC)c1 474, Cl-Cl in chlorine (ClCl) 242
  formed: C-Cl in CCOc1ccc(Cl)c(SC)c1 399, H-Cl in hydrogen chloride (Cl) 431